**Conformers, calculated (gas phase, atoms numbered as in the SMILES, hydrogens last, from a machine-learned potential, ±0.1 kcal/mol)**

O=C(N[C@@H]1CC[C@H]2OCCC[C@H]2C1)N1CCCC1:

{"conformer": "1", "shape": "O1-C2-N3-C4 -12°; C2-N3-C4-C5 -159°; O1-C2-N14-C15 -2°", "delta_e_kcal_per_mol": 0.00}
{"conformer": "2", "shape": "O1-C2-N3-C4 13°; C2-N3-C4-C5 -168°; O1-C2-N14-C15 169°", "delta_e_kcal_per_mol": 0.12}
{"conformer": "3", "shape": "O1-C2-N3-C4 10°; C2-N3-C4-C5 -81°; O1-C2-N14-C15 164°", "delta_e_kcal_per_mol": 0.36}
{"conformer": "4", "shape": "O1-C2-N3-C4 13°; C2-N3-C4-C5 -165°; O1-C2-N14-C15 4°", "delta_e_kcal_per_mol": 0.48}
{"conformer": "5", "shape": "O1-C2-N3-C4 -15°; C2-N3-C4-C5 -73°; O1-C2-N14-C15 -10°", "delta_e_kcal_per_mol": 0.84}

CSCCc1nc(C#N)nc(C(=O)[C@@H](/C=N/O)NO/C=N/O)c1Cl:

{"conformer": "1", "shape": "C1-S2-C3-C4 72°; S2-C3-C4-C5 61°; C3-C4-C5-N6 65°; N10-C11-C12-O13 -142°; C11-C12-C14-C15 71°", "delta_e_kcal_per_mol": 0.00}
{"conformer": "2", "shape": "C1-S2-C3-C4 72°; S2-C3-C4-C5 -178°; C3-C4-C5-N6 94°; N10-C11-C12-O13 -149°; C11-C12-C14-C15 73°", "delta_e_kcal_per_mol": 1.78}
{"conformer": "3", "shape": "C1-S2-C3-C4 180°; S2-C3-C4-C5 178°; C3-C4-C5-N6 92°; N10-C11-C12-O13 126°; C11-C12-C14-C15 -173°", "delta_e_kcal_per_mol": 2.90}
{"conformer": "4", "shape": "C1-S2-C3-C4 74°; S2-C3-C4-C5 -176°; C3-C4-C5-N6 -91°; N10-C11-C12-O13 -94°; C11-C12-C14-C15 48°", "delta_e_kcal_per_mol": 3.30}
{"conformer": "5", "shape": "C1-S2-C3-C4 -92°; S2-C3-C4-C5 63°; C3-C4-C5-N6 68°; N10-C11-C12-O13 -67°; C11-C12-C14-C15 -150°", "delta_e_kcal_per_mol": 3.69}

CSCCc1nc(C#N)nc(C(=O)[C@@H](/C=N/O)NO/C=N\O)c1Cl:

{"conformer": "1", "shape": "C1-S2-C3-C4 -90°; S2-C3-C4-C5 65°; C3-C4-C5-N6 65°; N10-C11-C12-O13 -149°; C11-C12-C14-C15 74°", "delta_e_kcal_per_mol": 0.00}
{"conformer": "2", "shape": "C1-S2-C3-C4 -179°; S2-C3-C4-C5 180°; C3-C4-C5-N6 95°; N10-C11-C12-O13 -149°; C11-C12-C14-C15 75°", "delta_e_kcal_per_mol": 0.00}
{"conformer": "3", "shape": "C1-S2-C3-C4 -170°; S2-C3-C4-C5 65°; C3-C4-C5-N6 69°; N10-C11-C12-O13 -134°; C11-C12-C14-C15 -98°", "delta_e_kcal_per_mol": 0.73}
{"conformer": "4", "shape": "C1-S2-C3-C4 179°; S2-C3-C4-C5 178°; C3-C4-C5-N6 -1°; N10-C11-C12-O13 140°; C11-C12-C14-C15 156°", "delta_e_kcal_per_mol": 0.83}
{"conformer": "5", "shape": "C1-S2-C3-C4 -168°; S2-C3-C4-C5 65°; C3-C4-C5-N6 66°; N10-C11-C12-O13 147°; C11-C12-C14-C15 91°", "delta_e_kcal_per_mol": 1.25}

CSCCc1nc(C#N)nc(C(=O)[C@@H](/C=N\O)NO/C=N/O)c1Cl:

{"conformer": "1", "shape": "C1-S2-C3-C4 -56°; S2-C3-C4-C5 -46°; C3-C4-C5-N6 109°; N10-C11-C12-O13 110°; C11-C12-C14-C15 24°", "delta_e_kcal_per_mol": 0.00}
{"conformer": "2", "shape": "C1-S2-C3-C4 67°; S2-C3-C4-C5 57°; C3-C4-C5-N6 57°; N10-C11-C12-O13 114°; C11-C12-C14-C15 174°; hydrogen bond N18-H···O17 2.27 Å", "delta_e_kcal_per_mol": 0.13}
{"conformer": "3", "shape": "C1-S2-C3-C4 61°; S2-C3-C4-C5 48°; C3-C4-C5-N6 -104°; N10-C11-C12-O13 -147°; C11-C12-C14-C15 151°", "delta_e_kcal_per_mol": 1.26}
{"conformer": "4", "shape": "C1-S2-C3-C4 -72°; S2-C3-C4-C5 -61°; C3-C4-C5-N6 -67°; N10-C11-C12-O13 139°; C11-C12-C14-C15 -162°", "delta_e_kcal_per_mol": 1.64}
{"conformer": "5", "shape": "C1-S2-C3-C4 70°; S2-C3-C4-C5 177°; C3-C4-C5-N6 -5°; N10-C11-C12-O13 117°; C11-C12-C14-C15 -175°; hydrogen bond N18-H···O17 2.12 Å", "delta_e_kcal_per_mol": 3.03}

CSCCc1nc(C#N)nc(C(=O)[C@@H](/C=N\O)NO/C=N\O)c1Cl:

{"conformer": "1", "shape": "C1-S2-C3-C4 -126°; S2-C3-C4-C5 70°; C3-C4-C5-N6 14°; N10-C11-C12-O13 143°; C11-C12-C14-C15 149°", "delta_e_kcal_per_mol": 0.00}
{"conformer": "2", "shape": "C1-S2-C3-C4 71°; S2-C3-C4-C5 178°; C3-C4-C5-N6 0°; N10-C11-C12-O13 133°; C11-C12-C14-C15 -173°; hydrogen bond N18-H···O17 2.16 Å", "delta_e_kcal_per_mol": 3.35}
{"conformer": "3", "shape": "C1-S2-C3-C4 72°; S2-C3-C4-C5 -178°; C3-C4-C5-N6 94°; N10-C11-C12-O13 -143°; C11-C12-C14-C15 51°", "delta_e_kcal_per_mol": 4.10}
{"conformer": "4", "shape": "C1-S2-C3-C4 72°; S2-C3-C4-C5 177°; C3-C4-C5-N6 -1°; N10-C11-C12-O13 148°; C11-C12-C14-C15 97°", "delta_e_kcal_per_mol": 4.43}
{"conformer": "5", "shape": "C1-S2-C3-C4 -130°; S2-C3-C4-C5 68°; C3-C4-C5-N6 17°; N10-C11-C12-O13 -114°; C11-C12-C14-C15 39°", "delta_e_kcal_per_mol": 4.71}

C=CCC(C[Si](C)(C)C)(OC)OC:

{"conformer": "1", "shape": "C1-C2-C3-C4 -126°; C2-C3-C4-C5 56°; C3-C4-C5-Si6 77°; C4-C5-Si6-C7 -43°; C3-C4-O10-C11 179°", "delta_e_kcal_per_mol": 0.00}
{"conformer": "2", "shape": "C1-C2-C3-C4 -121°; C2-C3-C4-C5 64°; C3-C4-C5-Si6 -130°; C4-C5-Si6-C7 -57°; C3-C4-O10-C11 -57°", "delta_e_kcal_per_mol": 0.80}
{"conformer": "3", "shape": "C1-C2-C3-C4 117°; C2-C3-C4-C5 55°; C3-C4-C5-Si6 57°; C4-C5-Si6-C7 -79°; C3-C4-O10-C11 178°", "delta_e_kcal_per_mol": 1.44}
{"conformer": "4", "shape": "C1-C2-C3-C4 -134°; C2-C3-C4-C5 -161°; C3-C4-C5-Si6 -54°; C4-C5-Si6-C7 78°; C3-C4-O10-C11 -58°", "delta_e_kcal_per_mol": 2.32}
{"conformer": "5", "shape": "C1-C2-C3-C4 33°; C2-C3-C4-C5 54°; C3-C4-C5-Si6 56°; C4-C5-Si6-C7 -74°; C3-C4-O10-C11 179°", "delta_e_kcal_per_mol": 2.71}